Electron affinities of radicals, computed (gas phase, 298.15 K, ±2 kJ/mol):

{"radical": "CCCC(C)[N]C(C)=O", "anion": "CCCC(C)[N-]C(C)=O", "electron_affinity_kj_per_mol": 260.2}
{"radical": "[CH2]C(=O)NC(C)CCC", "anion": "[CH2-]C(=O)NC(C)CCC", "electron_affinity_kj_per_mol": 152.0}
{"radical": "[S]C1C=C(CCl)C1", "anion": "[S-]C1C=C(CCl)C1", "electron_affinity_kj_per_mol": 224.8}
{"radical": "[NH]C(=O)c1cscc1N", "anion": "[NH-]C(=O)c1cscc1N", "electron_affinity_kj_per_mol": 312.7}
{"radical": "[NH]c1cscc1C(N)=O", "anion": "[NH-]c1cscc1C(N)=O", "electron_affinity_kj_per_mol": 200.8}
{"radical": "CO[CH]C(=O)OCCl", "anion": "CO[CH-]C(=O)OCCl", "electron_affinity_kj_per_mol": 171.3}